Calculated bonds broken and formed (isolated molecules, 298.15 K, bond dissociation enthalpies in kJ/mol, ±3 kJ/mol)

C#CCNC(=O)c1cccc(N)c1 + OO -> C#CO + Nc1cccc(C(=O)NCO)c1; broken C-C in C#CCNC(=O)c1cccc(N)c1 484.7, O-O in OO 209.5; formed C-O in C#CO 512.3, C-O in Nc1cccc(C(=O)NCO)c1 388.0; ΔH 694.2 - 900.3 = -206.1 kJ/mol

C#CCNC(=O)c1cccc(S(C)(=O)=O)c1 + Cl -> CS(=O)(=O)c1cccc(Cl)c1 + C#CCNC=O; broken C-C in C#CCNC(=O)c1cccc(S(C)(=O)=O)c1 426.5, Cl-H in Cl 431.1; formed C-Cl in CS(=O)(=O)c1cccc(Cl)c1 403.1, C-H in C#CCNC=O 395.2; ΔH 857.6 - 798.3 = 59.3 kJ/mol

C#Cc1cccc(C(=O)NC)c1 + ClCl -> C#Cc1cccc(C(=O)NC)c1Cl + Cl; broken C-H in C#Cc1cccc(C(=O)NC)c1 468.1, Cl-Cl in ClCl 242.0; formed C-Cl in C#Cc1cccc(C(=O)NC)c1Cl 386.6, H-Cl in Cl 431.1; ΔH 710.1 - 817.7 = -107.6 kJ/mol